Geometry (computed, gas phase, Å, at the energy minimum):

C[C@H](c1cccnc1NN)[C@@H]1CCCc2c(ccc3nn[nH]c23)C1, C18H22N6

Rotational constants (GHz): 0.469, 0.128, 0.118

46
C18H22N6
H 4.2199 0.0976 1.5629
H 0.6784 3.0457 -2.6748
C 3.0653 0.8386 -0.4606
H -1.4246 -2.5690 -1.7860
C -1.7731 0.7291 2.6560
C 3.7570 0.1600 -3.0060
N 2.7750 1.2330 0.8410
C -1.4008 1.0578 0.1895
H 5.6282 -0.3274 -2.0748
H -1.3225 1.7048 2.7839
C -2.6066 -1.6007 -0.2817
N 3.6799 0.8995 1.8751
H 1.7785 0.7678 -3.5774
C -0.1803 0.4315 -0.5095
C -2.7586 -1.2281 3.5391
C 0.0417 2.2449 -2.3012
N -3.4755 -2.9346 2.4268
H -0.9035 2.6851 -1.9850
H 0.3074 -0.9423 -2.0841
H -1.1308 2.0445 0.5708
H -0.5927 -2.3664 -0.2552
H 4.3474 1.6579 1.9347
C 0.7165 1.5328 -1.1322
H -2.1955 1.2151 -0.5460
C -1.2602 -1.8696 -0.9638
H -3.7543 -3.6323 1.7627
H -1.2606 -0.1738 -2.2655
H 0.4107 -0.0766 0.2621
H -3.2005 -0.9333 -0.9137
H -2.0670 0.4133 4.7685
H 1.8289 1.0613 1.1331
H 4.0699 -0.1123 -4.0026
H 0.8684 2.2851 -0.3512
C 2.0859 0.9963 -1.4759
C -2.8932 -1.7189 2.2383
C -0.5831 -0.6268 -1.5354
N -3.2600 -2.1600 4.4216
C -2.1829 0.0248 3.7678
H -0.1704 1.5719 -3.1302
C -2.4790 -1.0168 1.0978
C 2.4718 0.6487 -2.7564
N -3.6841 -3.1715 3.7445
C -1.9154 0.2301 1.3371
N 4.2897 0.3755 -0.6822
C 4.6208 0.0435 -1.9383
H -3.1663 -2.5360 -0.2233

C=Cc1csnc1/C(=N\O)P(C)C, C8H11N2OPS

Rotational constants (GHz): 0.831, 0.480, 0.419

24
C8H11N2OPS
H -0.9186 0.6458 3.7844
P -0.4859 -0.5706 -2.2878
H 2.0093 2.7208 1.9643
N 0.6802 -1.9893 -0.3278
C -1.5400 0.7916 -1.6425
H -1.9904 0.5506 -0.6794
H 1.6173 -2.9792 0.9396
C -1.6267 -1.9892 -2.0897
O 1.6147 -2.0435 0.7236
H -0.9450 1.6986 -1.5464
C 0.2332 0.3981 2.0412
C 1.1174 0.9429 1.0101
C 1.8863 2.0786 1.1075
S 2.6914 2.3522 -0.3568
H -2.4163 -1.8931 -2.8346
C 0.5653 -0.8069 -0.8073
C -0.2800 1.1104 3.0483
H -2.0637 -2.0258 -1.0927
C 1.2855 0.3831 -0.2944
H -1.0885 -2.9159 -2.2735
H -0.0066 -0.6526 1.9511
N 2.0719 1.0417 -1.1269
H -2.3289 0.9836 -2.3690
H -0.0822 2.1682 3.1588